Computed positions (Å), relaxed molecules. Atoms in no particular order

atom  x (Å)   y (Å)   z (Å)
H1    1.310   1.332   2.213
O2    -1.191  0.547   -0.963
O3    -0.810  0.407   1.254
C4    -0.352  -2.217  -2.415
H5    0.911   -3.474  -3.608
H6    0.690   2.256   -0.740
C7    -1.773  -0.777  -0.936
H8    -2.480  -0.776  -1.760
C9    -0.104  -2.428  -0.030
H10   -1.312  3.950   1.718
C11   0.880   -3.393  -0.220
H12   -2.299  -0.908  0.007
H13   -0.979  2.488   2.671
H14   2.064   2.910   2.512
H15   -0.050  3.974   2.948
C16   -0.525  3.358   2.185
C17   -0.088  2.375   0.018
H18   2.009   -4.523  -1.653
C19   1.248   -3.770  -1.508
H20   2.329   2.092   0.973
H21   -0.836  -1.760  -3.268
H22   -0.850  3.023   -0.420
H23   1.357   -3.849  0.635
C24   0.630   -3.181  -2.606
C25   1.594   2.285   1.755
C26   -0.726  -1.833  -1.127
C27   -0.724  1.007   0.212
N28   0.467   3.005   1.185
H29   -0.387  -2.122  0.968

SMILES: CN(C)CC(=O)OCc1ccccc1

---

atom  x (Å)   y (Å)   z (Å)
C1    -1.827  0.840   -1.360
H2    -1.526  1.738   -3.251
C3    2.412   1.696   1.889
O4    -2.661  0.059   -0.979
H5    -3.125  2.043   -2.533
H6    1.797   1.659   -0.167
S7    -0.086  -1.850  -2.470
H8    -1.675  2.889   -1.928
C9    1.246   0.193   3.363
C10   -2.064  1.957   -2.330
H11   1.081   -0.213  4.350
H12   3.160   2.460   1.730
C13   0.677   0.262   1.016
C14   0.733   -1.202  -1.003
H15   -2.061  -2.312  -1.162
H16   -1.003  -0.789  0.218
H17   -0.850  -3.627  -1.036
O18   -0.538  0.830   -0.964
C19   -1.324  -2.905  -1.698
H20   1.603   -0.654  -1.366
H21   1.092   -2.027  -0.385
H22   -1.821  -3.440  -2.504
H23   2.810   1.521   3.993
C24   1.649   1.243   0.820
C25   0.479   -0.256  2.292
C26   2.215   1.169   3.162
C27   -0.117  -0.271  -0.145
H28   -0.283  -1.009  2.450

SMILES: CSC[C@H](OC(C)=O)c1ccccc1

---

atom  x (Å)   y (Å)   z (Å)
C1    -0.865  1.044   1.508
C2    -0.222  -1.053  -0.190
N3    1.675   -0.249  -2.465
H4    -3.884  -0.078  0.955
H5    2.846   -0.294  0.512
H6    1.211   1.563   1.394
C7    0.779   -0.176  0.222
H8    -1.106  1.855   2.181
C9    -1.873  0.180   1.078
H10   -3.421  1.254   1.835
H11   0.035   -1.885  -0.831
H12   2.070   0.002   -3.354
N13   2.123   -0.363  -0.181
H14   -2.301  -1.559  -0.108
C15   0.441   0.874   1.073
N16   -3.179  0.319   1.553
C17   -1.535  -0.867  0.219
C18   2.616   -0.322  -1.465
H19   0.777   0.145   -2.249
O20   3.810   -0.392  -1.688

SMILES: NC(=O)Nc1ccc(N)cc1

---

atom  x (Å)   y (Å)   z (Å)
H1    0.829   1.552   -1.208
H2    -4.158  0.507   1.775
C3    -1.232  -1.010  1.118
H4    -4.105  -1.603  2.742
O5    -3.221  -1.780  2.420
H6    2.796   2.299   -2.563
H7    3.198   -0.472  -1.274
O8    -3.280  0.412   1.406
C9    -0.594  -0.101  0.354
H10   -0.719  -1.940  1.340
C11   3.259   1.364   -2.286
H12   1.246   -1.210  0.049
B13   -2.658  -0.777  1.679
C14   2.673   0.446   -1.511
C15   0.732   -0.285  -0.190
H16   -1.094  0.834   0.120
C17   1.346   0.629   -0.969
Br18  4.981   1.137   -2.999

SMILES: OB(O)/C=C/C=C/C=C/Br

---

atom  x (Å)   y (Å)   z (Å)
H1    0.694   -0.324  -3.406
H2    1.081   0.508   1.809
N3    -1.199  0.269   2.472
H4    2.087   -0.898  -2.462
H5    -1.342  0.911   -0.955
S6    -2.202  0.789   0.064
C7    1.003   -0.751  -2.457
H8    0.574   -1.310  0.016
O9    -2.587  0.198   2.673
H10   2.090   -0.400  -0.115
O11   0.621   0.152   -1.444
H12   -2.651  0.002   3.609
C13   0.998   -0.315  -0.163
C14   -0.932  0.545   1.251
H15   0.727   1.679   0.536
H16   0.517   -1.722  -2.322
C17   0.519   0.667   0.890

SMILES: COCC/C(S)=N/O

---

atom  x (Å)   y (Å)   z (Å)
N1    -1.946  -0.963  -1.523
C2    -1.774  0.435   0.457
C3    0.463   0.991   0.712
H4    -1.957  1.502   0.587
H5    -1.020  -1.273  -1.294
H6    3.425   -1.166  0.082
H7    1.951   -1.025  -0.919
O8    -3.662  0.418   -0.986
O9    2.758   1.578   -0.310
C10   2.356   -0.966  0.087
O11   2.668   0.746   2.027
H12   1.841   -1.636  0.768
H13   -2.421  -1.309  -2.335
H14   -2.200  -0.093  1.312
S15   2.214   0.687   0.671
H16   0.220   2.004   1.042
C17   -2.555  -0.027  -0.764
N18   -0.361  0.096   0.386

SMILES: CS(=O)(=O)/C=N/CC(N)=O

---

atom  x (Å)   y (Å)   z (Å)
O1    0.664   -1.882  0.238
H2    1.011   1.614   -1.486
H3    3.344   1.298   -0.784
H4    0.066   -1.693  2.419
H5    1.439   -0.092  -1.510
H6    -1.349  1.270   -1.324
H7    -4.001  -1.303  0.510
H8    -0.059  1.226   0.795
C9    -2.429  0.009   0.014
H10   -1.060  -0.454  -1.549
H11   -2.723  0.747   0.755
C12   1.264   0.762   -0.850
H13   2.383   1.985   0.524
H14   -2.857  -1.872  -0.827
C15   0.279   -0.867  0.765
C16   0.071   0.444   0.046
C17   2.531   1.092   -0.082
O18   2.902   0.074   0.833
H19   2.934   -0.760  0.359
C20   -3.134  -1.114  -0.106
O21   -0.066  -0.807  2.059
C22   -1.211  0.323   -0.797

SMILES: C=CC[C@H](CCO)C(=O)O

---

atom  x (Å)   y (Å)   z (Å)
C1    -0.049  0.596   1.518
H2    -1.645  1.594   1.371
H3    0.324   -0.017  2.341
H4    -0.063  2.679   -0.388
H5    1.029   -1.261  -0.135
F6    -0.573  -1.254  -2.254
F7    0.122   -3.180  -1.582
O8    -1.778  0.161   -0.001
S9    1.511   1.373   0.838
C10   -0.028  -1.495  0.022
C11   -0.600  -2.111  -1.227
F12   -1.859  -2.519  -1.068
C13   0.793   2.064   -0.658
H14   1.568   2.682   -1.105
C15   -0.732  -0.240  0.459
O16   2.417   0.274   0.424
H17   0.510   1.266   -1.341
O18   -0.872  1.615   1.959
H19   -0.076  -2.229  0.827

SMILES: C[S@](=O)[C@@H](O)C(=O)CC(F)(F)F